**Geometry, computed (gas phase, Å, at the energy minimum)**

20
C4H10NO4P
C 2.344 1.370 -0.530
H -2.045 -2.755 0.008
H 0.903 1.784 -2.020
O 3.250 1.834 -1.199
O -1.105 -1.072 -0.764
H -2.756 -0.216 1.568
C -2.223 0.585 1.059
H -2.840 0.990 0.262
H 3.337 1.201 1.203
P -0.710 -0.074 0.401
O -0.139 1.165 -0.388
O 0.196 -0.669 1.391
H 1.083 0.062 -1.659
N 2.431 1.090 0.785
H -1.105 -2.969 -1.483
H -0.267 -2.775 0.081
H -1.989 1.365 1.779
H 1.742 0.507 1.241
C 1.023 1.060 -1.222
C -1.129 -2.485 -0.513

Structure: CO[P@@](C)(=O)OCC(N)=O

33
C12H15F3O2S
C 1.093 -0.321 0.949
C -0.595 -1.815 -1.272
C 0.729 2.334 0.218
C -3.348 -1.153 -0.818
H 1.482 0.344 -1.923
C -1.757 -1.474 2.167
H 2.997 0.308 1.717
H -4.263 -0.582 -0.693
H -2.757 -1.067 2.025
O -2.302 -0.340 -0.310
H -1.171 1.690 -0.557
H -3.205 -1.363 -1.879
F 2.695 3.564 2.350
C -1.093 -1.001 -0.070
H 0.358 -2.272 -1.012
C -0.082 0.066 0.306
H -1.300 -2.623 -1.459
H -3.426 -2.090 -0.265
O -1.229 -1.973 0.945
H 1.555 0.064 -3.671
H 1.955 -1.254 -2.560
H 1.226 -1.356 1.233
C 2.085 0.610 1.225
H -1.798 -2.322 2.844
F 4.166 2.419 1.278
F 3.013 3.924 0.254
C 1.316 -0.386 -2.710
H -1.116 -0.700 2.591
C 2.947 2.960 1.179
C -0.263 1.398 -0.053
H 0.595 3.366 -0.070
S -0.413 -0.890 -2.808
C 1.902 1.937 0.850

Structure: COC(CSC)(OC)c1ccc(C(F)(F)F)cc1

18
C5H8ClN3O
C 0.711 -2.744 0.507
N -0.164 -1.934 -0.163
O 1.313 -0.792 1.009
H -2.162 -0.091 -0.663
N -1.432 0.451 -1.110
H 0.090 1.467 1.726
H -1.132 2.302 0.744
H 1.113 0.843 -1.846
N 1.618 -2.145 1.224
C 0.802 1.367 -0.942
H -1.167 -0.069 -1.938
C -0.294 0.587 -0.219
Cl 0.636 -4.433 0.422
C 0.258 -0.757 0.187
H 1.673 1.499 -0.303
C -0.741 1.331 1.037
H -1.529 0.779 1.550
H 0.407 2.341 -1.223

Structure: CC(C)(N)c1nc(Cl)no1

44
C17H21N3O3
C -3.462 -0.475 1.283
C 0.227 1.910 1.791
H 0.502 2.948 1.970
H -1.754 -0.087 3.398
H 1.190 -1.111 0.651
C 0.327 -0.437 -1.978
C -0.564 -0.629 -0.873
C -1.236 0.091 2.455
C -1.236 -0.723 0.127
H 4.314 -1.439 -2.325
H -3.717 -0.251 0.243
O 2.600 -3.106 -1.354
H -3.944 2.558 2.362
C 0.992 0.934 2.666
C 1.957 0.076 -4.085
H 2.099 -2.537 0.937
H 2.575 0.312 -4.940
H -2.099 3.160 0.951
C -3.671 1.862 1.570
N 1.856 -1.790 0.307
N -0.114 0.403 -2.929
H 0.349 -0.921 3.311
H 3.287 -3.258 -3.128
H 0.319 1.323 -4.707
H -1.840 -1.819 1.760
C -2.235 2.090 1.128
C -1.227 1.615 2.162
N 0.189 -0.290 2.538
H 4.360 -0.834 -3.985
H -4.034 -1.347 1.591
C 2.420 -0.803 -3.115
C 0.697 0.642 -3.955
O 3.701 -2.731 -3.825
H -2.045 1.597 0.173
H 1.033 1.307 3.695
H 0.397 1.680 0.738
O -3.878 0.573 2.129
C 1.580 -1.074 -2.024
H 2.011 0.754 2.326
H -4.354 2.011 0.728
C -1.942 -0.791 1.401
C 2.032 -2.077 -0.998
H -1.444 2.118 3.109
C 3.784 -1.433 -3.281

Structure: NC(=O)c1c(CO)ccnc1C#C[C@@H]1COCC[C@@H]2CCN[C@@H]21